Calculated geometry (isolated molecules, Å, at the energy minimum)

**NCc1ccc(Br)nc1, C6H7BrN2**

16
NCc1ccc(Br)nc1 C6H7BrN2
C 1.12 -0.21 -1.36
N 0.39 0.48 -2.43
C -1.07 -0.23 2.23
H 0.96 0.53 -3.27
C -0.97 0.99 1.56
N -0.55 -1.36 1.82
H 2.06 0.33 -1.22
H -0.45 -0.04 -2.67
H 1.38 -1.25 -1.59
H -0.16 1.91 -0.20
C 0.33 -0.18 -0.09
C -0.26 1.00 0.38
Br -2.06 -0.28 3.85
C 0.14 -1.32 0.67
H -1.44 1.88 1.96
H 0.57 -2.27 0.35

Rotational constants (GHz): 4.718, 0.462, 0.430

**NCc1ccc(C(=O)O)cn1, C7H8N2O2**

19
NCc1ccc(C(=O)O)cn1 C7H8N2O2
H -1.19 0.24 2.40
O 2.19 2.28 2.30
H 2.19 1.24 -0.02
N -0.62 -1.39 -3.01
H -0.97 -0.53 -3.41
H -2.25 -1.42 -1.60
C -0.52 -0.70 -0.65
C -0.64 0.17 1.47
C 0.57 0.84 1.32
H -0.99 -2.62 -1.38
O 0.38 1.72 3.50
N -1.18 -0.59 0.51
H 0.85 2.29 4.12
C 0.70 -0.06 -0.89
H -0.92 -2.13 -3.62
C 1.15 1.68 2.39
C -1.18 -1.58 -1.68
H 1.18 -0.19 -1.84
C 1.25 0.73 0.11

Rotational constants (GHz): 3.478, 0.570, 0.493

**NCc1ccc(CO)nc1, C7H10N2O**

20
NCc1ccc(CO)nc1 C7H10N2O
O -1.06 -3.49 -1.46
N 0.12 3.18 0.97
C 0.75 2.47 -0.14
H -0.99 -2.68 -1.99
H 0.41 4.15 0.97
C -0.27 -1.65 -0.10
H 0.23 -1.66 2.00
H -0.16 0.86 -2.15
C 0.50 0.27 1.10
N -0.38 -0.97 -1.23
C -0.65 -3.11 -0.17
H 1.83 2.58 -0.02
H -1.46 -3.30 0.55
C 0.16 -1.07 1.10
H -0.89 3.17 0.86
C -0.06 0.33 -1.21
C 0.39 1.01 -0.09
H 0.20 -3.72 0.14
H 0.83 0.77 2.00
H 0.49 2.86 -1.13

Rotational constants (GHz): 4.170, 0.686, 0.610

**NCc1ccc(Cc2ccccc2)cn1, C13H14N2**

29
NCc1ccc(Cc2ccccc2)cn1 C13H14N2
C 1.16 -0.25 3.13
H -0.72 -2.38 -1.83
C 0.41 -0.47 4.28
H 0.97 2.17 -1.45
H 2.14 -0.70 3.03
C -0.45 -0.46 -2.75
C 0.61 1.15 -1.50
C 1.47 0.78 0.85
H 2.43 0.27 0.94
N -0.43 -0.35 -5.25
N 0.02 0.79 -2.64
H 0.47 -0.81 -5.32
H -0.22 0.64 -5.13
C -0.60 1.11 2.24
H -1.00 1.72 1.44
H -2.12 -0.36 -4.05
H 0.81 -1.09 5.07
H -1.44 -0.06 5.31
C -0.85 0.11 4.41
C -1.12 -0.81 -4.05
C 0.66 0.54 2.10
H 0.37 -1.68 0.30
C 0.28 -0.99 -0.52
C -1.35 0.90 3.39
C 0.78 0.30 -0.41
C -0.33 -1.38 -1.71
H 1.69 1.84 0.74
H -1.26 -1.89 -4.12
H -2.33 1.35 3.48

Rotational constants (GHz): 1.850, 0.256, 0.251

**NCc1ccc(Cc2ccccc2)nc1, C13H14N2**

29
NCc1ccc(Cc2ccccc2)nc1 C13H14N2
H 3.07 1.27 3.94
H 2.98 2.72 1.41
H 3.66 2.75 3.66
H -3.54 -0.82 -0.37
C -2.91 -0.78 -1.25
H -1.41 0.43 1.64
C -1.31 -0.71 -3.51
C 2.21 -0.29 0.80
C -1.61 -1.27 -1.18
C -0.00 -0.87 0.67
H 0.20 -1.60 -2.27
H -0.68 -0.68 -4.39
H -0.58 -2.77 -0.05
H -4.43 0.12 -2.48
C -3.41 -0.26 -2.44
C 1.95 0.86 1.54
C -1.05 -1.80 0.12
C -0.81 -1.23 -2.32
H 0.37 1.99 2.45
H 3.23 -0.54 0.54
C -0.37 0.25 1.42
N 2.94 2.10 3.39
C -2.61 -0.22 -3.57
H -3.00 0.19 -4.50
C 0.62 1.12 1.86
H -1.85 -1.93 0.84
H 4.01 1.33 1.69
C 3.06 1.78 1.97
N 1.27 -1.14 0.37

Rotational constants (GHz): 1.554, 0.273, 0.269

**NCc1ccc(S)cn1, C6H8N2S**

17
NCc1ccc(S)cn1 C6H8N2S
H -1.00 -2.25 -3.55
C 0.23 -0.08 0.58
H -0.60 1.65 2.58
C -0.23 0.73 -1.63
H -0.47 -2.63 -1.33
S -0.89 -0.93 -3.70
H 1.69 -0.09 2.10
H -0.34 1.54 -2.34
N 0.01 -1.35 0.20
H 0.29 1.99 0.04
C -0.45 -0.59 -2.03
C 0.62 0.12 2.02
H 0.83 1.63 3.37
C -0.31 -1.59 -1.06
N 0.40 1.49 2.46
H 0.11 -0.65 2.60
C 0.11 0.98 -0.31

Rotational constants (GHz): 4.768, 0.691, 0.610